Conformers, computed (isolated molecules, atoms numbered as in the SMILES, hydrogens last, machine-learned potential, ±0.4 kJ/mol)

CCO[C@H](C)[C@@](C)(c1ccc(C(F)F)cn1)[C@H](NO)B(O)O:

conformer	shape	energy above the lowest (kJ/mol)
1	C1-C2-O3-C4 -58°; C2-O3-C4-C5 -61°; O3-C4-C6-C7 62°; C4-C6-C8-C9 -130°; C10-C11-C12-F13 57°	0.0
2	C1-C2-O3-C4 -178°; C2-O3-C4-C5 -77°; O3-C4-C6-C7 54°; C4-C6-C8-C9 -125°; C10-C11-C12-F13 123°	4.1
3	C1-C2-O3-C4 176°; C2-O3-C4-C5 -80°; O3-C4-C6-C7 57°; C4-C6-C8-C9 61°; C10-C11-C12-F13 -60°	5.9

C=COCC(=C)C(F)(F)F:

conformer	shape	energy above the lowest (kJ/mol)
1	C1-C2-O3-C4 0°; C2-O3-C4-C5 180°; O3-C4-C5-C6 0°; C4-C5-C7-F8 -59°	0.0
2	C1-C2-O3-C4 5°; C2-O3-C4-C5 -82°; O3-C4-C5-C6 -6°; C4-C5-C7-F8 -64°	2.1
3	C1-C2-O3-C4 -1°; C2-O3-C4-C5 -178°; O3-C4-C5-C6 -113°; C4-C5-C7-F8 -68°	5.9
4	C1-C2-O3-C4 1°; C2-O3-C4-C5 76°; O3-C4-C5-C6 -133°; C4-C5-C7-F8 46°	8.3
5	C1-C2-O3-C4 -169°; C2-O3-C4-C5 -179°; O3-C4-C5-C6 0°; C4-C5-C7-F8 -60°	9.6

CS(=O)(=O)CC(=O)SCCl:

conformer	shape	energy above the lowest (kJ/mol)
1	C1-S2-C5-C6 69°; S2-C5-C6-O7 -68°; C5-C6-S8-C9 179°; C6-S8-C9-Cl10 -86°	0.0
2	C1-S2-C5-C6 64°; S2-C5-C6-O7 -75°; C5-C6-S8-C9 -178°; C6-S8-C9-Cl10 85°	1.6
3	C1-S2-C5-C6 -69°; S2-C5-C6-O7 70°; C5-C6-S8-C9 179°; C6-S8-C9-Cl10 175°	6.2

CC#Cc1ccc(CC(=O)O)[nH]1:

conformer	shape	energy above the lowest (kJ/mol)
1	C6-C7-C8-C9 145°; C7-C8-C9-O10 36°; C8-C9-O11-H20 -177°; hydrogen bond N12-H···O10 2.19 Å	0.0
2	C6-C7-C8-C9 -143°; C7-C8-C9-O10 -38°; C8-C9-O11-H20 177°; hydrogen bond N12-H···O10 2.21 Å	0.0
3	C6-C7-C8-C9 147°; C7-C8-C9-O10 32°; C8-C9-O11-H20 -177°; hydrogen bond N12-H···O10 2.19 Å	0.0
4	C6-C7-C8-C9 -148°; C7-C8-C9-O10 -31°; C8-C9-O11-H20 177°; hydrogen bond N12-H···O10 2.18 Å	0.0
5	C6-C7-C8-C9 -123°; C7-C8-C9-O10 115°; C8-C9-O11-H20 179°	4.8

C=C[C@H]1CCCC[C@H]([C@H](C)CN)CC1:

conformer	shape	energy above the lowest (kJ/mol)
1	C1-C2-C3-C4 -126°; C7-C8-C9-C10 -73°; C8-C9-C11-N12 -168°; C9-C11-N12-H34 -64°	0.0
2	C1-C2-C3-C4 -132°; C7-C8-C9-C10 80°; C8-C9-C11-N12 -56°; C9-C11-N12-H34 -179°	0.9
3	C1-C2-C3-C4 7°; C7-C8-C9-C10 -71°; C8-C9-C11-N12 -166°; C9-C11-N12-H34 -174°	4.2
4	C1-C2-C3-C4 12°; C7-C8-C9-C10 80°; C8-C9-C11-N12 -57°; C9-C11-N12-H34 -179°	5.1
5	C1-C2-C3-C4 113°; C7-C8-C9-C10 -75°; C8-C9-C11-N12 -172°; C9-C11-N12-H34 54°	6.5

C=C[C@H]1CCCC[C@H]([C@@H](C)CN)CC1:

conformer	shape	energy above the lowest (kJ/mol)
1	C1-C2-C3-C4 118°; C7-C8-C9-C10 170°; C8-C9-C11-N12 167°; C9-C11-N12-H34 -55°	0.0
2	C1-C2-C3-C4 -9°; C7-C8-C9-C10 52°; C8-C9-C11-N12 179°; C9-C11-N12-H34 76°	1.1
3	C1-C2-C3-C4 -2°; C7-C8-C9-C10 69°; C8-C9-C11-N12 -179°; C9-C11-N12-H34 179°	1.3
4	C1-C2-C3-C4 -127°; C7-C8-C9-C10 57°; C8-C9-C11-N12 -58°; C9-C11-N12-H34 73°	5.8
5	C1-C2-C3-C4 117°; C7-C8-C9-C10 -76°; C8-C9-C11-N12 53°; C9-C11-N12-H34 64°	6.2